Computed reaction enthalpies from bond strengths (gas phase, 298.15 K, bond dissociation enthalpies in kJ/mol, from a machine-learned potential, ±3 kJ/mol)

FC(F)(F)c1ccc(C2CC2)nn1 + OO (hydrogen peroxide) → Oc1ccc(C(F)(F)F)nn1 + OC1CC1 (hydroxycyclopropane); broken C-C in FC(F)(F)c1ccc(C2CC2)nn1 477, O-O in OO (hydrogen peroxide) 210; formed C-O in Oc1ccc(C(F)(F)F)nn1 490, C-O in OC1CC1 (hydroxycyclopropane) 430; ΔH 687 - 920 = -233 kJ/mol